Distorted molecules: computed positions (Å) and forces (kcal/mol/Å, ±0.2); atoms in the order of the SMILES, hydrogens last

# C#CC[C@H]1C[C@@H]1/C=C\C

Energy above the relaxed shape: 41.7 kcal/mol

Positions:
C1 1.783 2.743 -1.301
C2 1.724 2.248 -0.248
C3 1.423 1.580 1.037
C4 1.244 0.071 0.937
C5 0.347 -0.551 1.941
C6 -0.169 -0.346 0.568
C7 -0.356 -1.570 -0.222
C8 -1.289 -1.695 -1.167
C9 -2.378 -0.770 -1.499
H10 1.996 3.121 -2.233
H11 2.347 1.787 1.696
H12 0.630 2.054 1.572
H13 2.042 -0.448 0.420
H14 0.685 -1.635 2.200
H15 -0.038 0.017 2.776
H16 -0.903 0.440 0.507
H17 0.387 -2.387 -0.162
H18 -1.236 -2.589 -1.722
H19 -3.400 -1.250 -1.335
H20 -2.416 -0.547 -2.549
H21 -2.404 -0.049 -1.001

Forces:
C1 11.5 30.4 -68.0
C2 -30.8 -53.5 105.1
C3 73.9 0.9 10.8
C4 -18.7 39.4 -16.5
C5 37.4 -65.5 32.6
C6 1.8 -18.0 7.4
C7 5.1 6.1 -19.2
C8 8.1 -7.5 9.8
C9 -44.2 -254.8 -156.9
H10 3.4 15.0 -30.3
H11 -28.1 -8.3 -16.7
H12 -18.6 5.7 1.4
H13 -0.9 -4.4 9.6
H14 -23.7 46.3 -6.6
H15 3.1 1.9 -1.0
H16 -0.8 1.9 -9.0
H17 -8.6 15.9 7.0
H18 -3.6 -22.3 -15.2
H19 28.2 3.7 -2.1
H20 6.6 7.4 -11.7
H21 -1.0 259.4 169.3

# Br[C@@H]1C=C[C@H](Cc2ccccc2)C=C1

Energy above the relaxed shape: 15.7 kcal/mol

Positions:
Br1 -1.521 2.324 -0.909
C2 0.316 2.044 -1.607
C3 0.397 0.730 -2.325
C4 1.085 -0.329 -1.873
C5 1.855 -0.277 -0.578
C6 1.287 -1.348 0.443
C7 -0.118 -1.076 0.817
C8 -0.327 -0.345 1.895
C9 -1.624 0.007 2.331
C10 -2.744 -0.524 1.576
C11 -2.495 -1.386 0.475
C12 -1.163 -1.609 0.109
C13 1.910 1.077 -0.017
C14 1.242 2.112 -0.423
H15 0.444 2.873 -2.248
H16 -0.173 0.673 -3.221
H17 1.070 -1.244 -2.458
H18 2.835 -0.606 -0.827
H19 1.979 -1.360 1.286
H20 1.383 -2.336 -0.096
H21 0.464 0.136 2.508
H22 -1.863 0.603 3.191
H23 -3.761 -0.340 1.931
H24 -3.340 -1.723 -0.075
H25 -1.010 -2.218 -0.754
H26 2.563 1.178 0.897
H27 1.301 3.057 0.047

Forces:
Br1 -1.7 -1.2 -2.4
C2 11.0 -31.1 25.7
C3 1.5 4.5 12.9
C4 -7.7 17.8 4.1
C5 -30.4 -23.4 -14.5
C6 27.5 -12.1 -43.4
C7 36.1 -41.2 -36.0
C8 -34.8 85.4 101.8
C9 -39.9 -39.8 -49.8
C10 36.4 -1.9 19.7
C11 16.2 41.1 33.3
C12 -45.2 -9.0 -11.5
C13 45.5 -24.2 57.9
C14 -35.1 23.6 -38.9
H15 1.9 18.2 -16.7
H16 -6.7 -3.2 -14.9
H17 2.4 0.5 4.2
H18 27.0 -7.2 0.6
H19 -6.3 -1.5 3.6
H20 -2.9 19.6 15.1
H21 -3.0 -17.0 -17.0
H22 8.8 4.9 4.9
H23 7.6 0.9 -6.4
H24 -5.8 -12.4 -10.9
H25 9.5 -7.3 -9.1
H26 -15.5 -0.6 -23.8
H27 3.5 16.5 11.7

# CC(=O)C/C=C\C=N\S

Energy above the relaxed shape: 66.7 kcal/mol

Positions:
C1 1.245 -0.189 -2.026
C2 1.787 -1.051 -0.905
O3 2.915 -1.441 -0.844
C4 0.773 -1.425 0.199
C5 0.827 -0.308 1.205
C6 -0.142 0.642 1.589
C7 -1.452 0.772 0.828
N8 -2.173 1.552 1.095
S9 -3.764 1.678 0.318
H10 0.526 -0.676 -2.558
H11 2.074 0.117 -2.553
H12 0.696 0.730 -1.625
H13 1.106 -2.290 0.603
H14 -0.259 -1.469 -0.248
H15 1.762 -0.293 1.764
H16 -0.046 1.342 2.270
H17 -1.666 -0.128 -0.045
H18 -4.327 2.647 0.982

Forces:
C1 0.2 47.5 79.4
C2 -44.6 2.0 6.6
O3 22.7 -3.3 -2.7
C4 -41.3 83.5 -48.3
C5 -34.2 44.1 43.2
C6 8.3 -128.9 -137.4
C7 292.6 -370.8 -134.1
N8 -328.9 337.5 106.8
S9 31.8 -32.4 -16.3
H10 -38.8 -37.3 -39.6
H11 33.6 15.9 -38.0
H12 20.3 -26.5 -4.7
H13 15.8 -63.2 31.5
H14 25.8 -8.8 10.7
H15 -3.1 2.2 -0.3
H16 23.0 72.2 78.8
H17 13.5 47.8 44.7
H18 3.4 18.5 19.7